Computed conformers (isolated molecules, atoms numbered as in the SMILES, hydrogens last, ±0.4 kJ/mol):

**CC(=O)[C@H]1C[C@@H](Br)[C@H](O)C[C@@]1(C(C)=O)P(C)C**

conformer: shape, energy above the lowest (kJ/mol)
1: C1-C2-C4-C5 100°; C6-C8-O9-H26 58°; C10-C11-C12-C13 47°; C10-C11-P15-C16 102°; C2 on C4 equatorial; Br7 on C6 equatorial; O9 on C8 equatorial; C12 on C11 equatorial; P15 on C11 axial, 0.00
2: C1-C2-C4-C5 -8°; C6-C8-O9-H26 58°; C10-C11-C12-C13 -83°; C10-C11-P15-C16 -149°; C2 on C4 equatorial; Br7 on C6 equatorial; O9 on C8 equatorial; C12 on C11 equatorial; P15 on C11 axial, 7.07
3: C1-C2-C4-C5 124°; C6-C8-O9-H26 61°; C10-C11-C12-C13 28°; C10-C11-P15-C16 -64°, 9.43
4: C1-C2-C4-C5 34°; C6-C8-O9-H26 173°; C10-C11-C12-C13 -94°; C10-C11-P15-C16 -140°; C2 on C4 equatorial; Br7 on C6 equatorial; O9 on C8 equatorial; C12 on C11 equatorial; P15 on C11 axial, 16.02
5: C1-C2-C4-C5 -61°; C6-C8-O9-H26 -157°; C10-C11-C12-C13 -149°; C10-C11-P15-C16 -62°; C2 on C4 axial; Br7 on C6 axial; O9 on C8 axial; C12 on C11 axial; P15 on C11 equatorial; hydrogen bond O9-H···O14 2.13 Å, 19.93

**CC(=O)[C@H]1C[C@H](Br)CCN[C@@H](NO)C1**

1: C1-C2-C4-C5 168°; N10-C11-N12-O13 -62°; C11-N12-O13-H29 -124°, 0.00
2: C1-C2-C4-C5 151°; N10-C11-N12-O13 174°; C11-N12-O13-H29 128°; hydrogen bond N12-H···O3 2.26 Å, 2.49
3: C1-C2-C4-C5 46°; N10-C11-N12-O13 -53°; C11-N12-O13-H29 -122°; hydrogen bond N12-H···O3 2.01 Å, 5.26
4: C1-C2-C4-C5 9°; N10-C11-N12-O13 -68°; C11-N12-O13-H29 127°, 6.82

**CC(=O)[C@H]1C[C@@H](Br)CCN[C@H](NO)C1**

1: C1-C2-C4-C5 82°; N10-C11-N12-O13 67°; C11-N12-O13-H29 -132°, 0.00
2: C1-C2-C4-C5 157°; N10-C11-N12-O13 -177°; C11-N12-O13-H29 -123°, 2.04
3: C1-C2-C4-C5 -39°; N10-C11-N12-O13 170°; C11-N12-O13-H29 110°; hydrogen bond O13-H···O3 2.02 Å, 7.25
4: C1-C2-C4-C5 -52°; N10-C11-N12-O13 178°; C11-N12-O13-H29 -124°, 7.41
5: C1-C2-C4-C5 -58°; N10-C11-N12-O13 68°; C11-N12-O13-H29 -133°, 9.83

**CC(=O)[C@H]1C[C@@H](Br)CCN[C@@H](NO)C1**

1: C1-C2-C4-C5 149°; N10-C11-N12-O13 -51°; C11-N12-O13-H29 -125°, 0.00
2: C1-C2-C4-C5 -71°; N10-C11-N12-O13 -56°; C11-N12-O13-H29 -122°; hydrogen bond N10-H···O13 2.18 Å, 6.85
3: C1-C2-C4-C5 -68°; N10-C11-N12-O13 50°; C11-N12-O13-H29 124°, 6.85
4: C1-C2-C4-C5 -59°; N10-C11-N12-O13 -167°; C11-N12-O13-H29 -127°, 10.94
5: C1-C2-C4-C5 -55°; N10-C11-N12-O13 77°; C11-N12-O13-H29 -126°, 11.00

**CC(=O)[C@H]1C[C@H](C#C[C@]2(C(N)=O)CN[C@@H](B(O)O)[C@H]2Br)CC[C@@H]1F**

1: C1-C2-C4-C5 52°; C8-C9-C10-N11 49°; C9-C10-N11-H32 -174°; N14-C15-B16-O17 4°; C15-B16-O17-H38 2°; C2 on C4 axial; C7 on C6 equatorial; F24 on C23 axial; hydrogen bond O17-H···N14 2.16 Å, 0.00
2: C1-C2-C4-C5 54°; C8-C9-C10-N11 48°; C9-C10-N11-H32 -174°; N14-C15-B16-O17 -1°; C15-B16-O17-H38 2°; C2 on C4 axial; C7 on C6 equatorial; F24 on C23 axial; hydrogen bond O17-H···N14 2.10 Å, 14.31
3: C1-C2-C4-C5 52°; C8-C9-C10-N11 -96°; C9-C10-N11-H32 168°; N14-C15-B16-O17 -19°; C15-B16-O17-H38 -2°; C2 on C4 axial; C7 on C6 equatorial; F24 on C23 axial, 16.06
4: C1-C2-C4-C5 51°; C8-C9-C10-N11 -100°; C9-C10-N11-H32 172°; N14-C15-B16-O17 -175°; C15-B16-O17-H38 -177°; C2 on C4 axial; C7 on C6 equatorial; F24 on C23 axial, 27.36
5: C1-C2-C4-C5 -178°; C8-C9-C10-N11 48°; C9-C10-N11-H32 -19°; N14-C15-B16-O17 13°; C15-B16-O17-H38 179°; C2 on C4 axial; C7 on C6 equatorial; F24 on C23 axial, 38.57

**CC(=O)[C@H]1C[C@H](C#C[C@@]2(C(N)=O)CN[C@@H](B(O)O)[C@H]2Br)CC[C@@H]1F**

1: C1-C2-C4-C5 -178°; C8-C9-C10-N11 -37°; C9-C10-N11-H32 176°; N14-C15-B16-O17 -175°; C15-B16-O17-H38 -179°; C2 on C4 axial; C7 on C6 equatorial; F24 on C23 axial; hydrogen bond O18-H···N14 2.13 Å, 0.00
2: C1-C2-C4-C5 156°; C8-C9-C10-N11 -37°; C9-C10-N11-H32 19°; N14-C15-B16-O17 3°; C15-B16-O17-H38 2°; C2 on C4 axial; C7 on C6 equatorial; F24 on C23 axial; hydrogen bond O17-H···N14 2.14 Å, 0.12
3: C1-C2-C4-C5 168°; C8-C9-C10-N11 -38°; C9-C10-N11-H32 176°; N14-C15-B16-O17 3°; C15-B16-O17-H38 2°; C2 on C4 axial; C7 on C6 equatorial; F24 on C23 axial; hydrogen bond O17-H···N14 2.14 Å, 1.23
4: C1-C2-C4-C5 54°; C8-C9-C10-N11 -36°; C9-C10-N11-H32 20°; N14-C15-B16-O17 -175°; C15-B16-O17-H38 -5°; C2 on C4 axial; C7 on C6 equatorial; F24 on C23 axial; hydrogen bond O18-H···N14 2.11 Å, 10.14
5: C1-C2-C4-C5 -179°; C8-C9-C10-N11 -34°; C9-C10-N11-H32 176°; N14-C15-B16-O17 1°; C15-B16-O17-H38 2°; C2 on C4 axial; C7 on C6 equatorial; F24 on C23 axial; hydrogen bond O17-H···N14 2.10 Å, 11.84